Bond strengths of C=CCSCC(=O)OC (calculated, isolated molecules, 298.15 K, ±2 kJ/mol):

bond	radicals formed	bond dissociation enthalpy (kJ/mol)
C-S	allyl radical ([CH2]C=C) + COC(=O)C[S]	262
C-S	C=CC[S] + [CH2]C(=O)OC	298
C-H	C=C[CH]SCC(=O)OC + hydrogen atom ([H])	351
C-O	C=CCSCC([O])=O + methyl radical ([CH3])	359
C-C	[CH2]SCC=C + CO[C]=O	361
C-H	C=CCS[CH]C(=O)OC + hydrogen atom ([H])	366
C-C	vinyl radical ([CH]=C) + [CH2]SCC(=O)OC	401
C-O	C=CCSC[C]=O + methoxy radical (C[O])	420
C-H	[CH2]OC(=O)CSCC=C + hydrogen atom ([H])	421
C-H	C=[C]CSCC(=O)OC + hydrogen atom ([H])	457
C-H	[CH]=CCSCC(=O)OC + hydrogen atom ([H])	468